Calculated positions (pm), a relaxed molecule. Atoms in the order of the SMILES, hydrogens last

c1ccc(Cc2ccncn2)cc1

Bonds of each atom but hydrogen, with their lengths:
C1: C2 138.9, C13 139.3, H14 108.0
C2: C1 138.9, C3 139.2, H15 108.1
C3: C2 139.2, C4 139.1, H16 108.4
C4: C3 139.1, C5 151.2, C12 139.6
C5: C4 151.2, C6 150.3, H17 109.1, H18 108.9
C6: C5 150.3, C7 139.3, N11 133.7
C7: C6 139.3, C8 138.4, H19 108.0
C8: C7 138.4, N9 133.7, H20 108.2
N9: C8 133.7, C10 133.1
C10: N9 133.1, N11 133.4, H21 108.2
N11: C6 133.7, C10 133.4
C12: C4 139.6, C13 138.8, H22 108.2
C13: C1 139.3, C12 138.8, H23 108.1

Angles: C2–C1–C13 120°, C1–C2–C3 120°, C2–C3–C4 121°, C3–C4–C5 121°, C3–C4–C12 119°, C5–C4–C12 120°, C4–C5–C6 111°, C5–C6–C7 122°, C5–C6–N11 117°, C7–C6–N11 121°, C6–C7–C8 117°, C7–C8–N9 122°, C8–N9–C10 115°, N9–C10–N11 127°, C6–N11–C10 116°, C4–C12–C13 120°, C1–C13–C12 120°

atom x y z
C1 7.1 -223.9 254.9
C2 -107.9 -232.7 177.5
C3 -146.0 -125.8 96.9
C4 -70.1 -9.3 93.1
C5 -109.2 106.3 3.9
C6 -12.0 121.6 -109.7
C7 -24.3 47.7 -227.1
C8 73.1 65.4 -323.8
N9 175.8 149.4 -307.6
C10 178.0 214.9 -191.8
N11 90.1 206.0 -91.9
C12 45.5 -1.2 171.0
C13 83.8 -107.7 251.4
H14 36.8 -306.6 317.7
H15 -168.1 -322.5 179.9
H16 -236.0 -133.0 37.0
H17 -209.6 89.6 -35.4
H18 -109.3 199.2 60.8
H19 -106.3 -21.0 -241.8
H20 69.5 11.1 -417.3
H21 260.4 283.5 -176.9
H22 105.3 88.9 167.6
H23 173.3 -100.2 311.5